# Bond lengths and angles (computed, gas phase, atoms numbered as in the SMILES, hydrogens last)

## CC(C)CC(=S)c1ccc(N)cc1

| bond | length (Å) |
| --- | --- |
| C1-C2 | 1.523 |
| C2-C3 | 1.523 |
| C2-C4 | 1.538 |
| C4-C5 | 1.508 |
| C5=S6 | 1.638 |
| C5-C7 | 1.470 |
| C7:C8 | 1.402 |
| C8:C9 | 1.385 |
| C9:C10 | 1.397 |
| C10-N11 | 1.385 |
| C10:C12 | 1.401 |
| C12:C13 | 1.380 |
| C13:C7 | 1.403 |
| C1-H14 | 1.091 |
| C1-H15 | 1.090 |
| C1-H16 | 1.090 |
| C2-H17 | 1.093 |
| C3-H18 | 1.092 |
| C3-H19 | 1.090 |
| C3-H20 | 1.089 |
| C4-H21 | 1.094 |
| C4-H22 | 1.089 |
| C8-H23 | 1.080 |
| C9-H24 | 1.082 |
| N11-H25 | 1.005 |
| N11-H26 | 1.005 |
| C12-H27 | 1.082 |
| C13-H28 | 1.081 |

| angle | value (degrees) |
| --- | --- |
| C1-C2-C3 | 110.8 |
| C1-C2-C4 | 109.2 |
| C3-C2-C4 | 111.4 |
| C2-C4-C5 | 113.7 |
| C4-C5-S6 | 119.6 |
| C4-C5-C7 | 117.8 |
| S6-C5-C7 | 122.6 |
| C5-C7-C8 | 121.6 |
| C5-C7-C13 | 121.0 |
| C8-C7-C13 | 117.3 |
| C7-C8-C9 | 121.5 |
| C8-C9-C10 | 120.5 |
| C9-C10-N11 | 120.8 |
| C9-C10-C12 | 118.6 |

## Cc1cccc(C(C)C)c1

| bond | length (Å) |
| --- | --- |
| C1-C2 | 1.503 |
| C2:C3 | 1.392 |
| C3:C4 | 1.391 |
| C4:C5 | 1.388 |
| C5:C6 | 1.396 |
| C6-C7 | 1.511 |
| C7-C8 | 1.528 |
| C7-C9 | 1.528 |
| C6:C10 | 1.393 |
| C10:C2 | 1.395 |
| C1-H11 | 1.089 |
| C1-H12 | 1.091 |
| C1-H13 | 1.088 |
| C3-H14 | 1.082 |
| C4-H15 | 1.081 |
| C5-H16 | 1.082 |
| C7-H17 | 1.093 |
| C8-H18 | 1.089 |
| C8-H19 | 1.091 |
| C8-H20 | 1.090 |
| C9-H21 | 1.091 |
| C9-H22 | 1.090 |
| C9-H23 | 1.089 |
| C10-H24 | 1.084 |

| angle | value (degrees) |
| --- | --- |
| C1-C2-C3 | 121.0 |
| C1-C2-C10 | 120.6 |
| C3-C2-C10 | 118.4 |
| C2-C3-C4 | 120.4 |
| C3-C4-C5 | 120.4 |
| C4-C5-C6 | 120.4 |
| C5-C6-C7 | 121.1 |
| C5-C6-C10 | 118.4 |
| C7-C6-C10 | 120.5 |
| C6-C7-C8 | 111.4 |
| C6-C7-C9 | 111.5 |
| C8-C7-C9 | 110.5 |
| C6-C10-C2 | 122.1 |

## C=C[C@@H](N=C=O)c1ccc(F)cc1

| bond | length (Å) |
| --- | --- |
| C1=C2 | 1.329 |
| C2-C3 | 1.503 |
| C3-N4 | 1.456 |
| N4=C5 | 1.207 |
| C5=O6 | 1.169 |
| C3-C7 | 1.514 |
| C7:C8 | 1.391 |
| C8:C9 | 1.392 |
| C9:C10 | 1.381 |
| C10-F11 | 1.342 |
| C10:C12 | 1.385 |
| C12:C13 | 1.388 |
| C13:C7 | 1.395 |
| C1-H14 | 1.080 |
| C1-H15 | 1.080 |
| C2-H16 | 1.084 |
| C3-H17 | 1.093 |
| C8-H18 | 1.082 |
| C9-H19 | 1.079 |
| C12-H20 | 1.080 |
| C13-H21 | 1.082 |

| angle | value (degrees) |
| --- | --- |
| C1-C2-C3 | 125.2 |
| C2-C3-N4 | 110.5 |
| C2-C3-C7 | 111.7 |
| N4-C3-C7 | 111.7 |
| C3-N4-C5 | 132.0 |
| N4-C5-O6 | 173.5 |
| C3-C7-C8 | 120.4 |
| C3-C7-C13 | 120.3 |
| C8-C7-C13 | 119.3 |
| C7-C8-C9 | 120.9 |
| C8-C9-C10 | 118.3 |
| C9-C10-F11 | 118.9 |
| C9-C10-C12 | 122.4 |
| F11-C10-C12 | 118.7 |

## CC(C)C/C=C/C(=O)CC#N

| bond | length (Å) |
| --- | --- |
| C1-C2 | 1.522 |
| C2-C3 | 1.523 |
| C2-C4 | 1.534 |
| C4-C5 | 1.491 |
| C5=C6 | 1.338 |
| C6-C7 | 1.469 |
| C7=O8 | 1.212 |
| C7-C9 | 1.535 |
| C9-C10 | 1.460 |
| C10#N11 | 1.156 |
| C1-H12 | 1.090 |
| C1-H13 | 1.089 |
| C1-H14 | 1.092 |
| C2-H15 | 1.094 |
| C3-H16 | 1.089 |
| C3-H17 | 1.089 |
| C3-H18 | 1.092 |
| C4-H19 | 1.093 |
| C4-H20 | 1.094 |
| C5-H21 | 1.086 |
| C6-H22 | 1.083 |
| C9-H23 | 1.091 |
| C9-H24 | 1.087 |

| angle | value (degrees) |
| --- | --- |
| C1-C2-C3 | 111.0 |
| C1-C2-C4 | 109.8 |
| C3-C2-C4 | 111.3 |
| C2-C4-C5 | 112.5 |
| C4-C5-C6 | 124.7 |
| C5-C6-C7 | 124.5 |
| C6-C7-O8 | 121.7 |
| C6-C7-C9 | 119.4 |
| O8-C7-C9 | 118.9 |
| C7-C9-C10 | 112.7 |
| C9-C10-N11 | 178.8 |

## O=C(N[C@@H]1CC[C@@H](/C=C\c2cccnn2)S1)c1ccccc1

| bond | length (Å) |
| --- | --- |
| O1=C2 | 1.222 |
| C2-N3 | 1.359 |
| N3-C4 | 1.455 |
| C4-C5 | 1.525 |
| C5-C6 | 1.521 |
| C6-C7 | 1.535 |
| C7-C8 | 1.500 |
| C8=C9 | 1.342 |
| C9-C10 | 1.466 |
| C10:C11 | 1.403 |
| C11:C12 | 1.373 |
| C12:C13 | 1.394 |
| C13:N14 | 1.329 |
| N14:N15 | 1.331 |
| C7-S16 | 1.836 |
| C2-C17 | 1.497 |
| C17:C18 | 1.395 |
| C18:C19 | 1.390 |
| C19:C20 | 1.390 |
| C20:C21 | 1.392 |
| C21:C22 | 1.388 |
| S16-C4 | 1.818 |
| C22:C17 | 1.394 |
| N15:C10 | 1.340 |
| N3-H23 | 1.004 |
| C4-H24 | 1.088 |
| C5-H25 | 1.088 |
| C5-H26 | 1.091 |
| C6-H27 | 1.088 |
| C6-H28 | 1.091 |
| C7-H29 | 1.085 |
| C8-H30 | 1.084 |
| C9-H31 | 1.083 |
| C11-H32 | 1.081 |
| C12-H33 | 1.080 |
| C13-H34 | 1.081 |
| C18-H35 | 1.082 |
| C19-H36 | 1.081 |
| C20-H37 | 1.081 |
| C21-H38 | 1.081 |
| C22-H39 | 1.080 |

| angle | value (degrees) |
| --- | --- |
| O1-C2-N3 | 121.7 |
| O1-C2-C17 | 121.9 |
| N3-C2-C17 | 116.5 |
| C2-N3-C4 | 120.0 |
| N3-C4-C5 | 111.9 |
| N3-C4-S16 | 109.3 |
| C5-C4-S16 | 105.6 |
| C4-C5-C6 | 106.2 |
| C5-C6-C7 | 106.7 |
| C6-C7-C8 | 112.7 |
| C6-C7-S16 | 104.9 |
| C8-C7-S16 | 110.3 |
| C7-C8-C9 | 127.0 |
| C8-C9-C10 | 127.9 |

## CC(C)c1cccnc1-c1ccc(N)cc1

| bond | length (Å) |
| --- | --- |
| C1-C2 | 1.528 |
| C2-C3 | 1.529 |
| C2-C4 | 1.514 |
| C4:C5 | 1.395 |
| C5:C6 | 1.385 |
| C6:C7 | 1.388 |
| C7:N8 | 1.330 |
| N8:C9 | 1.345 |
| C9-C10 | 1.483 |
| C10:C11 | 1.396 |
| C11:C12 | 1.386 |
| C12:C13 | 1.397 |
| C13-N14 | 1.397 |
| C13:C15 | 1.395 |
| C15:C16 | 1.388 |
| C9:C4 | 1.407 |
| C16:C10 | 1.395 |
| C1-H17 | 1.090 |
| C1-H18 | 1.091 |
| C1-H19 | 1.090 |
| C2-H20 | 1.088 |
| C3-H21 | 1.089 |
| C3-H22 | 1.090 |
| C3-H23 | 1.090 |
| C5-H24 | 1.082 |
| C6-H25 | 1.080 |
| C7-H26 | 1.083 |
| C11-H27 | 1.081 |
| C12-H28 | 1.082 |
| N14-H29 | 1.006 |
| N14-H30 | 1.006 |
| C15-H31 | 1.082 |
| C16-H32 | 1.082 |

| angle | value (degrees) |
| --- | --- |
| C1-C2-C3 | 110.5 |
| C1-C2-C4 | 111.4 |
| C3-C2-C4 | 110.9 |
| C2-C4-C5 | 119.2 |
| C2-C4-C9 | 123.7 |
| C5-C4-C9 | 117.0 |
| C4-C5-C6 | 120.5 |
| C5-C6-C7 | 117.8 |
| C6-C7-N8 | 123.2 |
| C7-N8-C9 | 118.8 |
| N8-C9-C10 | 114.2 |
| N8-C9-C4 | 122.5 |
| C10-C9-C4 | 123.3 |
| C9-C10-C11 | 119.6 |